# Electron affinities of radicals, computed (gas phase, 298.15 K, ±3 kJ/mol)

radical,anion,electron affinity (kJ/mol)
CN(C)c1ccc2ccc(C([NH])=O)nc2c1,CN(C)c1ccc2ccc(C([NH-])=O)nc2c1,284.0